Computed bond dissociation enthalpies (isolated molecules, 298.15 K, some bonds left out, ±0.6 kcal/mol)

**O=S(=O)(O)OCCCCc1ccccc1**

bond,radicals formed,bond dissociation enthalpy (kcal/mol)
C-C,[CH2]CCOS(=O)(=O)O + [CH2]c1ccccc1,80.9
O-S,O=[S](=O)O + [O]CCCCc1ccccc1,88.2
C-H,O=S(=O)(O)OCCC[CH]c1ccccc1 + [H],92.2
C-O,[O]S(=O)(=O)O + [CH2]CCCc1ccccc1,94.3
C-C,[CH2]COS(=O)(=O)O + [CH2]Cc1ccccc1,94.4
O-S,O=[S](=O)OCCCCc1ccccc1 + [OH],95.8
C-C,[CH2]OS(=O)(=O)O + [CH2]CCc1ccccc1,95.8
C-H,O=S(=O)(O)OCC[CH]Cc1ccccc1 + [H],97.7
C-H,O=S(=O)(O)OC[CH]CCc1ccccc1 + [H],98.1
C-H,O=S(=O)(O)O[CH]CCCc1ccccc1 + [H],100.4
C-C,[CH2]CCCOS(=O)(=O)O + [c]1ccccc1,106.3
O-H,[O]S(=O)(=O)OCCCCc1ccccc1 + [H],111.4
C-H,O=S(=O)(O)OCCCCc1[c]cccc1 + [H],112.9
C-H,O=S(=O)(O)OCCCCc1cc[c]cc1 + [H],113.0
C-H,O=S(=O)(O)OCCCCc1c[c]ccc1 + [H],113.4

**FC1CCCC(c2ccccc2)N1**

bond,radicals formed,bond dissociation enthalpy (kcal/mol)
C-H,FC1CCC[C](c2ccccc2)N1 + [H],83.9
C-H,F[C]1CCCC(c2ccccc2)N1 + [H],97.6
C-C,FC1CCC[CH]N1 + [c]1ccccc1,98.0
N-H,FC1CCCC(c2ccccc2)[N]1 + [H],99.4
C-H,FC1C[CH]CC(c2ccccc2)N1 + [H],99.6
C-H,FC1[CH]CCC(c2ccccc2)N1 + [H],100.6
C-H,FC1CC[CH]C(c2ccccc2)N1 + [H],100.8
C-H,FC1CCCC(c2c[c]ccc2)N1 + [H],112.4
C-H,FC1CCCC(c2cc[c]cc2)N1 + [H],112.8
C-H,FC1CCCC(c2[c]cccc2)N1 + [H],113.1
C-F,[F] + [CH]1CCCC(c2ccccc2)N1,114.7

**O=C(Cl)CCC(=O)[N+](=O)[O-]**

bond,radicals formed,bond dissociation enthalpy (kcal/mol)
C-N,O=[C]CCC(=O)Cl + O=[N+][O-],51.2
C-C,[CH2]C(=O)Cl + [CH2]C(=O)[N+](=O)[O-],79.3
C-Cl,O=[C]CCC(=O)[N+](=O)[O-] + [Cl],84.7
C-C,O=[C]Cl + [CH2]CC(=O)[N+](=O)[O-],86.3
C-H,O=C(Cl)C[CH]C(=O)[N+](=O)[O-] + [H],93.7
C-H,O=C(Cl)[CH]CC(=O)[N+](=O)[O-] + [H],95.7